## Conformers, computed (isolated molecules, atoms numbered as in the SMILES, hydrogens last, ±0.4 kJ/mol)

### N#CC[C@@H]1C(=O)NC(=O)[C@H]1C(N)=O

conformer: shape, energy above the lowest (kJ/mol)
1: C2-C3-C4-C5 67°; C8-C10-C11-N12 -41°; C10-C11-N12-H19 14°; hydrogen bond N12-H···O9 2.08 Å, 0.00
2: C2-C3-C4-C5 176°; C8-C10-C11-N12 -56°; C10-C11-N12-H19 174°; hydrogen bond N12-H···O9 2.19 Å, 10.61
3: C2-C3-C4-C5 -69°; C8-C10-C11-N12 -38°; C10-C11-N12-H19 178°; hydrogen bond N12-H···O9 2.06 Å, 14.91

### N#CC[C@@H]1C(=O)NC(=O)[C@@H]1C1CCC1

1: C2-C3-C4-C5 -174°; C8-C10-C11-C12 -46°, 0.00
2: C2-C3-C4-C5 -168°; C8-C10-C11-C12 165°, 0.59
3: C2-C3-C4-C5 58°; C8-C10-C11-C12 67°, 4.85
4: C2-C3-C4-C5 -168°; C8-C10-C11-C12 57°, 8.95

### N#CC[C@@H]1C(=O)NC(=O)[C@H]1C1CCC1

1: C2-C3-C4-C5 -178°; C8-C10-C11-C12 -67°, 0.00
2: C2-C3-C4-C5 66°; C8-C10-C11-C12 48°, 1.47
3: C2-C3-C4-C5 67°; C8-C10-C11-C12 -75°, 4.20
4: C2-C3-C4-C5 66°; C8-C10-C11-C12 -58°, 5.90
5: C2-C3-C4-C5 -178°; C8-C10-C11-C12 173°, 6.37

### N#CC[C@@H]1C(=O)NC(=O)[C@@H]1[C@H]1CO1

1: C2-C3-C4-C5 56°; C8-C10-C11-C12 104°, 0.00
2: C2-C3-C4-C5 -163°; C8-C10-C11-C12 98°, 5.17
3: C2-C3-C4-C5 -75°; C8-C10-C11-C12 95°, 9.33
4: C2-C3-C4-C5 62°; C8-C10-C11-C12 -11°, 15.62